Proton affinities, calculated (gas phase, 298.15 K, from a machine-learned potential, ±1.8 kJ/mol)

C#CCNCC(F)(F)F:

| ion formed | atom | proton affinity (kJ/mol) |
| --- | --- | --- |
| C#CC[NH2+]CC(F)(F)F | N | 874 |

C#CCNCC(N)=O:

| ion formed | atom | proton affinity (kJ/mol) |
| --- | --- | --- |
| C#CC[NH2+]CC(N)=O | N | 932 |
| C#CCNCC(N)=[OH+] | O | 910 |

C#CCNCC=O:

| ion formed | atom | proton affinity (kJ/mol) |
| --- | --- | --- |
| C#CC[NH2+]CC=O | N | 910 |

C#CCNCCC:

| ion formed | atom | proton affinity (kJ/mol) |
| --- | --- | --- |
| C#CC[NH2+]CCC | N | 934 |

C#CCNCF:

| ion formed | atom | proton affinity (kJ/mol) |
| --- | --- | --- |
| C#CC[NH2+]CF | N | 863 |

C#CCNCO:

| ion formed | atom | proton affinity (kJ/mol) |
| --- | --- | --- |
| C#CC[NH2+]CO | N | 901 |